Bond dissociation enthalpy by substituent (calculated, gas phase, 298.15 K, from a machine-learned potential, ±0.4 kcal/mol)

{"substituent": "aminomethyl", "molecule": "C#CCNCCN", "product": "C#C[CH]NCCN + [H]", "bond_dissociation_enthalpy_kcal_per_mol": 80.5}
{"substituent": "formyl", "molecule": "C#CCNCC=O", "product": "C#C[CH]NCC=O + [H]", "bond_dissociation_enthalpy_kcal_per_mol": 80.6}
{"substituent": "amino", "molecule": "C#CCNCN", "product": "C#C[CH]NCN + [H]", "bond_dissociation_enthalpy_kcal_per_mol": 81.1}
{"substituent": "H", "molecule": "C#CCNC", "product": "C#C[CH]NC + [H]", "bond_dissociation_enthalpy_kcal_per_mol": 81.2}
{"substituent": "methoxy", "molecule": "C#CCNCOC", "product": "C#C[CH]NCOC + [H]", "bond_dissociation_enthalpy_kcal_per_mol": 81.2}
{"substituent": "benzyl", "molecule": "C#CCNCCc1ccccc1", "product": "C#C[CH]NCCc1ccccc1 + [H]", "bond_dissociation_enthalpy_kcal_per_mol": 81.3}
{"substituent": "methyl", "molecule": "C#CCNCC", "product": "C#C[CH]NCC + [H]", "bond_dissociation_enthalpy_kcal_per_mol": 81.3}
{"substituent": "cyclopropyl", "molecule": "C#CCNCC1CC1", "product": "C#C[CH]NCC1CC1 + [H]", "bond_dissociation_enthalpy_kcal_per_mol": 81.3}
{"substituent": "tert-butyl", "molecule": "C#CCNCC(C)(C)C", "product": "C#C[CH]NCC(C)(C)C + [H]", "bond_dissociation_enthalpy_kcal_per_mol": 81.4}
{"substituent": "acetoxy", "molecule": "C#CCNCOC(C)=O", "product": "C#C[CH]NCOC(C)=O + [H]", "bond_dissociation_enthalpy_kcal_per_mol": 81.4}
{"substituent": "methoxycarbonyl", "molecule": "C#CCNCC(=O)OC", "product": "C#C[CH]NCC(=O)OC + [H]", "bond_dissociation_enthalpy_kcal_per_mol": 81.4}
{"substituent": "ethynyl", "molecule": "C#CCNCC#C", "product": "C#C[CH]NCC#C + [H]", "bond_dissociation_enthalpy_kcal_per_mol": 81.7}
{"substituent": "methylthio", "molecule": "C#CCNCSC", "product": "C#C[CH]NCSC + [H]", "bond_dissociation_enthalpy_kcal_per_mol": 81.9}
{"substituent": "vinyl", "molecule": "C#CCNCC=C", "product": "C#C[CH]NCC=C + [H]", "bond_dissociation_enthalpy_kcal_per_mol": 81.9}
{"substituent": "hydroxymethyl", "molecule": "C#CCNCCO", "product": "C#C[CH]NCCO + [H]", "bond_dissociation_enthalpy_kcal_per_mol": 82.4}
{"substituent": "fluoro", "molecule": "C#CCNCF", "product": "C#C[CH]NCF + [H]", "bond_dissociation_enthalpy_kcal_per_mol": 82.4}
{"substituent": "carbamoyl", "molecule": "C#CCNCC(N)=O", "product": "C#C[CH]NCC(N)=O + [H]", "bond_dissociation_enthalpy_kcal_per_mol": 82.6}
{"substituent": "mercapto", "molecule": "C#CCNCS", "product": "C#C[CH]NCS + [H]", "bond_dissociation_enthalpy_kcal_per_mol": 82.7}
{"substituent": "nitro", "molecule": "C#CCNC[N+](=O)[O-]", "product": "C#C[CH]NC[N+](=O)[O-] + [H]", "bond_dissociation_enthalpy_kcal_per_mol": 82.7}
{"substituent": "hydroxy", "molecule": "C#CCNCO", "product": "C#C[CH]NCO + [H]", "bond_dissociation_enthalpy_kcal_per_mol": 82.7}

{"substituent": "ethyl", "molecule": "CCNC(=O)NC", "product": "CCN[C]=O + C[NH]", "bond_dissociation_enthalpy_kcal_per_mol": 93.4}
{"substituent": "benzyl", "molecule": "CNC(=O)NCc1ccccc1", "product": "C[NH] + O=[C]NCc1ccccc1", "bond_dissociation_enthalpy_kcal_per_mol": 93.9}
{"substituent": "H", "molecule": "CNC(N)=O", "product": "C[NH] + N[C]=O", "bond_dissociation_enthalpy_kcal_per_mol": 93.9}
{"substituent": "carboxymethyl", "molecule": "CNC(=O)NCC(=O)O", "product": "C[NH] + O=[C]NCC(=O)O", "bond_dissociation_enthalpy_kcal_per_mol": 94.6}
{"substituent": "silyl", "molecule": "CNC(=O)N[SiH3]", "product": "C[NH] + O=[C]N[SiH3]", "bond_dissociation_enthalpy_kcal_per_mol": 95.5}
{"substituent": "cyanomethyl", "molecule": "CNC(=O)NCC#N", "product": "C[NH] + N#CCN[C]=O", "bond_dissociation_enthalpy_kcal_per_mol": 95.8}
{"substituent": "phenoxy", "molecule": "CNC(=O)NOc1ccccc1", "product": "C[NH] + O=[C]NOc1ccccc1", "bond_dissociation_enthalpy_kcal_per_mol": 98.1}

{"substituent": "methylthio", "molecule": "CSC1CCOC1", "product": "CSC1[CH]COC1 + [H]", "bond_dissociation_enthalpy_kcal_per_mol": 97.0}
{"substituent": "methylsulfonyl", "molecule": "CS(=O)(=O)C1CCOC1", "product": "CS(=O)(=O)C1[CH]COC1 + [H]", "bond_dissociation_enthalpy_kcal_per_mol": 97.1}
{"substituent": "H", "molecule": "C1CCOC1 (tetrahydrofuran)", "product": "[CH]1CCOC1 + [H]", "bond_dissociation_enthalpy_kcal_per_mol": 97.8}
{"substituent": "benzyl", "molecule": "c1ccc(CC2CCOC2)cc1", "product": "[CH]1COCC1Cc1ccccc1 + [H]", "bond_dissociation_enthalpy_kcal_per_mol": 98.0}
{"substituent": "formyl", "molecule": "O=CC1CCOC1", "product": "O=CC1[CH]COC1 + [H]", "bond_dissociation_enthalpy_kcal_per_mol": 98.0}
{"substituent": "acetyl", "molecule": "CC(=O)C1CCOC1", "product": "CC(=O)C1[CH]COC1 + [H]", "bond_dissociation_enthalpy_kcal_per_mol": 98.0}
{"substituent": "methyl", "molecule": "CC1CCOC1", "product": "CC1[CH]COC1 + [H]", "bond_dissociation_enthalpy_kcal_per_mol": 98.2}
{"substituent": "dimethylamino", "molecule": "CN(C)C1CCOC1", "product": "CN(C)C1[CH]COC1 + [H]", "bond_dissociation_enthalpy_kcal_per_mol": 98.4}
{"substituent": "vinyl", "molecule": "C=CC1CCOC1", "product": "C=CC1[CH]COC1 + [H]", "bond_dissociation_enthalpy_kcal_per_mol": 98.6}
{"substituent": "aminomethyl", "molecule": "NCC1CCOC1", "product": "NCC1[CH]COC1 + [H]", "bond_dissociation_enthalpy_kcal_per_mol": 98.7}
{"substituent": "hydroxy", "molecule": "OC1CCOC1", "product": "OC1[CH]COC1 + [H]", "bond_dissociation_enthalpy_kcal_per_mol": 98.7}
{"substituent": "acetamido", "molecule": "CC(=O)NC1CCOC1", "product": "CC(=O)NC1[CH]COC1 + [H]", "bond_dissociation_enthalpy_kcal_per_mol": 98.9}
{"substituent": "nitro", "molecule": "O=[N+]([O-])C1CCOC1", "product": "O=[N+]([O-])C1[CH]COC1 + [H]", "bond_dissociation_enthalpy_kcal_per_mol": 99.1}
{"substituent": "acetoxy", "molecule": "CC(=O)OC1CCOC1", "product": "CC(=O)OC1[CH]COC1 + [H]", "bond_dissociation_enthalpy_kcal_per_mol": 99.2}
{"substituent": "cyano", "molecule": "N#CC1CCOC1", "product": "N#CC1[CH]COC1 + [H]", "bond_dissociation_enthalpy_kcal_per_mol": 99.3}
{"substituent": "carboxy", "molecule": "O=C(O)C1CCOC1", "product": "O=C(O)C1[CH]COC1 + [H]", "bond_dissociation_enthalpy_kcal_per_mol": 99.4}
{"substituent": "methoxycarbonyl", "molecule": "COC(=O)C1CCOC1", "product": "COC(=O)C1[CH]COC1 + [H]", "bond_dissociation_enthalpy_kcal_per_mol": 99.4}
{"substituent": "trifluoromethyl", "molecule": "FC(F)(F)C1CCOC1", "product": "FC(F)(F)C1[CH]COC1 + [H]", "bond_dissociation_enthalpy_kcal_per_mol": 99.4}
{"substituent": "methoxy", "molecule": "COC1CCOC1", "product": "COC1[CH]COC1 + [H]", "bond_dissociation_enthalpy_kcal_per_mol": 99.5}
{"substituent": "fluoro", "molecule": "FC1CCOC1", "product": "FC1[CH]COC1 + [H]", "bond_dissociation_enthalpy_kcal_per_mol": 99.6}